# Calculated electron affinities of radicals (isolated molecules, 298.15 K, ±0.7 kcal/mol)

radical	anion	electron affinity (kcal/mol)
CCc1cccc([N]c2nsc(C(C)C)n2)c1	CCc1cccc([N-]c2nsc(C(C)C)n2)c1	56.5
CCc1cccc(OC2=C[N]C=C2CCO)n1	CCc1cccc(Oc2c[n-]cc2CCO)n1	55.2
CCc1cccc(Oc2c[nH]cc2CC[O])n1	CCc1cccc(Oc2c[nH]cc2CC[O-])n1	45.9
CCc1cccc(S([NH])(=O)=O)c1NC(=O)c1cnnc2scnc12	CCc1cccc(S([NH-])(=O)=O)c1NC(=O)c1cnnc2scnc12	87.6
CCc1cccc(S(N)(=O)=O)c1[N]C(=O)c1cnnc2scnc12	CCc1cccc(S(N)(=O)=O)c1[N-]C(=O)c1cnnc2scnc12	85.6
CCc1cccc2c1[N]CCC2NCc1cnon1	CCc1cccc2c1[N-]CCC2NCc1cnon1	44.4
CCc1cccc2c1NCCC2[N]Cc1cnon1	CCc1cccc2c1NCCC2[N-]Cc1cnon1	41.6
CCc1ccccc1C#C[CH]C(=O)Nc1nnn[nH]1	CCc1ccccc1C#C[CH-]C(=O)Nc1nnn[nH]1	69.1
CCc1ccccc1C#CCC(=O)[N]c1nnn[nH]1	CCc1ccccc1C#CCC(=O)[N-]c1nnn[nH]1	96.3
CCc1ccccc1C#CCC(=O)NC1=NN=N[N]1	CCc1ccccc1C#CCC(=O)Nc1nnn[n-]1	97.5